## Torsional energies, computed (isolated molecules, the rest relaxed at each angle, atoms numbered as in the SMILES, hydrogens last, ±0.004 eV)

### CS(=O)(=O)C[C@@H]1CO1

{"s2_c5_c6_c7_angle_degrees": 0, "torsional_energy_ev": 0.136}
{"s2_c5_c6_c7_angle_degrees": 15, "torsional_energy_ev": 0.162}
{"s2_c5_c6_c7_angle_degrees": 30, "torsional_energy_ev": 0.178}
{"s2_c5_c6_c7_angle_degrees": 45, "torsional_energy_ev": 0.180}
{"s2_c5_c6_c7_angle_degrees": 60, "torsional_energy_ev": 0.200}
{"s2_c5_c6_c7_angle_degrees": 75, "torsional_energy_ev": 0.239}
{"s2_c5_c6_c7_angle_degrees": 90, "torsional_energy_ev": 0.258}
{"s2_c5_c6_c7_angle_degrees": 105, "torsional_energy_ev": 0.229}
{"s2_c5_c6_c7_angle_degrees": 120, "torsional_energy_ev": 0.173}
{"s2_c5_c6_c7_angle_degrees": 135, "torsional_energy_ev": 0.119}
{"s2_c5_c6_c7_angle_degrees": 150, "torsional_energy_ev": 0.086}
{"s2_c5_c6_c7_angle_degrees": 165, "torsional_energy_ev": 0.084}
{"s2_c5_c6_c7_angle_degrees": 180, "torsional_energy_ev": 0.105}
{"s2_c5_c6_c7_angle_degrees": 195, "torsional_energy_ev": 0.130}
{"s2_c5_c6_c7_angle_degrees": 210, "torsional_energy_ev": 0.130}
{"s2_c5_c6_c7_angle_degrees": 225, "torsional_energy_ev": 0.098}
{"s2_c5_c6_c7_angle_degrees": 240, "torsional_energy_ev": 0.055}
{"s2_c5_c6_c7_angle_degrees": 255, "torsional_energy_ev": 0.019}
{"s2_c5_c6_c7_angle_degrees": 270, "torsional_energy_ev": 0.000}
{"s2_c5_c6_c7_angle_degrees": 285, "torsional_energy_ev": 0.006}
{"s2_c5_c6_c7_angle_degrees": 300, "torsional_energy_ev": 0.040}
{"s2_c5_c6_c7_angle_degrees": 315, "torsional_energy_ev": 0.084}
{"s2_c5_c6_c7_angle_degrees": 330, "torsional_energy_ev": 0.112}
{"s2_c5_c6_c7_angle_degrees": 345, "torsional_energy_ev": 0.123}

### O=C1NC(=O)[C@@H](O)N1

{"c4_c6_o7_h11_angle_degrees": 0, "torsional_energy_ev": 0.037}
{"c4_c6_o7_h11_angle_degrees": 15, "torsional_energy_ev": 0.041}
{"c4_c6_o7_h11_angle_degrees": 30, "torsional_energy_ev": 0.035}
{"c4_c6_o7_h11_angle_degrees": 45, "torsional_energy_ev": 0.026}
{"c4_c6_o7_h11_angle_degrees": 60, "torsional_energy_ev": 0.024}
{"c4_c6_o7_h11_angle_degrees": 75, "torsional_energy_ev": 0.038}
{"c4_c6_o7_h11_angle_degrees": 90, "torsional_energy_ev": 0.067}
{"c4_c6_o7_h11_angle_degrees": 105, "torsional_energy_ev": 0.103}
{"c4_c6_o7_h11_angle_degrees": 120, "torsional_energy_ev": 0.133}
{"c4_c6_o7_h11_angle_degrees": 135, "torsional_energy_ev": 0.148}
{"c4_c6_o7_h11_angle_degrees": 150, "torsional_energy_ev": 0.147}
{"c4_c6_o7_h11_angle_degrees": 165, "torsional_energy_ev": 0.136}
{"c4_c6_o7_h11_angle_degrees": 180, "torsional_energy_ev": 0.123}
{"c4_c6_o7_h11_angle_degrees": 195, "torsional_energy_ev": 0.106}
{"c4_c6_o7_h11_angle_degrees": 210, "torsional_energy_ev": 0.094}
{"c4_c6_o7_h11_angle_degrees": 225, "torsional_energy_ev": 0.084}
{"c4_c6_o7_h11_angle_degrees": 240, "torsional_energy_ev": 0.069}
{"c4_c6_o7_h11_angle_degrees": 255, "torsional_energy_ev": 0.047}
{"c4_c6_o7_h11_angle_degrees": 270, "torsional_energy_ev": 0.024}
{"c4_c6_o7_h11_angle_degrees": 285, "torsional_energy_ev": 0.006}
{"c4_c6_o7_h11_angle_degrees": 300, "torsional_energy_ev": 0.000}
{"c4_c6_o7_h11_angle_degrees": 315, "torsional_energy_ev": 0.005}
{"c4_c6_o7_h11_angle_degrees": 330, "torsional_energy_ev": 0.013}
{"c4_c6_o7_h11_angle_degrees": 345, "torsional_energy_ev": 0.025}

### CSSCF

{"c1_s2_s3_c4_angle_degrees": 0, "torsional_energy_ev": 0.454}
{"c1_s2_s3_c4_angle_degrees": 15, "torsional_energy_ev": 0.413}
{"c1_s2_s3_c4_angle_degrees": 30, "torsional_energy_ev": 0.311}
{"c1_s2_s3_c4_angle_degrees": 45, "torsional_energy_ev": 0.184}
{"c1_s2_s3_c4_angle_degrees": 60, "torsional_energy_ev": 0.077}
{"c1_s2_s3_c4_angle_degrees": 75, "torsional_energy_ev": 0.010}
{"c1_s2_s3_c4_angle_degrees": 90, "torsional_energy_ev": 0.000}
{"c1_s2_s3_c4_angle_degrees": 105, "torsional_energy_ev": 0.043}
{"c1_s2_s3_c4_angle_degrees": 120, "torsional_energy_ev": 0.119}
{"c1_s2_s3_c4_angle_degrees": 135, "torsional_energy_ev": 0.190}
{"c1_s2_s3_c4_angle_degrees": 150, "torsional_energy_ev": 0.250}
{"c1_s2_s3_c4_angle_degrees": 165, "torsional_energy_ev": 0.294}
{"c1_s2_s3_c4_angle_degrees": 180, "torsional_energy_ev": 0.315}
{"c1_s2_s3_c4_angle_degrees": 195, "torsional_energy_ev": 0.294}
{"c1_s2_s3_c4_angle_degrees": 210, "torsional_energy_ev": 0.250}
{"c1_s2_s3_c4_angle_degrees": 225, "torsional_energy_ev": 0.190}
{"c1_s2_s3_c4_angle_degrees": 240, "torsional_energy_ev": 0.119}
{"c1_s2_s3_c4_angle_degrees": 255, "torsional_energy_ev": 0.043}
{"c1_s2_s3_c4_angle_degrees": 270, "torsional_energy_ev": 0.000}
{"c1_s2_s3_c4_angle_degrees": 285, "torsional_energy_ev": 0.010}
{"c1_s2_s3_c4_angle_degrees": 300, "torsional_energy_ev": 0.077}
{"c1_s2_s3_c4_angle_degrees": 315, "torsional_energy_ev": 0.184}
{"c1_s2_s3_c4_angle_degrees": 330, "torsional_energy_ev": 0.311}
{"c1_s2_s3_c4_angle_degrees": 345, "torsional_energy_ev": 0.413}

### CC[C@@H](Cl)[N+](=O)[O-]

{"c2_c3_n5_o6_angle_degrees": 0, "torsional_energy_ev": 0.059}
{"c2_c3_n5_o6_angle_degrees": 15, "torsional_energy_ev": 0.076}
{"c2_c3_n5_o6_angle_degrees": 30, "torsional_energy_ev": 0.078}
{"c2_c3_n5_o6_angle_degrees": 45, "torsional_energy_ev": 0.059}
{"c2_c3_n5_o6_angle_degrees": 60, "torsional_energy_ev": 0.030}
{"c2_c3_n5_o6_angle_degrees": 75, "torsional_energy_ev": 0.009}
{"c2_c3_n5_o6_angle_degrees": 90, "torsional_energy_ev": 0.001}
{"c2_c3_n5_o6_angle_degrees": 105, "torsional_energy_ev": 0.000}
{"c2_c3_n5_o6_angle_degrees": 120, "torsional_energy_ev": 0.005}
{"c2_c3_n5_o6_angle_degrees": 135, "torsional_energy_ev": 0.013}
{"c2_c3_n5_o6_angle_degrees": 150, "torsional_energy_ev": 0.025}
{"c2_c3_n5_o6_angle_degrees": 165, "torsional_energy_ev": 0.041}
{"c2_c3_n5_o6_angle_degrees": 180, "torsional_energy_ev": 0.061}
{"c2_c3_n5_o6_angle_degrees": 195, "torsional_energy_ev": 0.078}
{"c2_c3_n5_o6_angle_degrees": 210, "torsional_energy_ev": 0.076}
{"c2_c3_n5_o6_angle_degrees": 225, "torsional_energy_ev": 0.055}
{"c2_c3_n5_o6_angle_degrees": 240, "torsional_energy_ev": 0.030}
{"c2_c3_n5_o6_angle_degrees": 255, "torsional_energy_ev": 0.011}
{"c2_c3_n5_o6_angle_degrees": 270, "torsional_energy_ev": 0.001}
{"c2_c3_n5_o6_angle_degrees": 285, "torsional_energy_ev": 0.000}
{"c2_c3_n5_o6_angle_degrees": 300, "torsional_energy_ev": 0.004}
{"c2_c3_n5_o6_angle_degrees": 315, "torsional_energy_ev": 0.013}
{"c2_c3_n5_o6_angle_degrees": 330, "torsional_energy_ev": 0.025}
{"c2_c3_n5_o6_angle_degrees": 345, "torsional_energy_ev": 0.040}